Conformers (computed, gas phase, atoms numbered as in the SMILES, hydrogens last, machine-learned potential, ±0.004 eV)

C#CC[C@@](O)(C#N)COc1ccccc1

conformer: shape, energy above the lowest (eV)
1: C2-C3-C4-O5 177°; C3-C4-O5-H19 -168°; C3-C4-C8-O9 172°; C4-C8-O9-C10 -180°; C8-O9-C10-C11 1°, 0.000
2: C2-C3-C4-O5 -55°; C3-C4-O5-H19 52°; C3-C4-C8-O9 -57°; C4-C8-O9-C10 -176°; C8-O9-C10-C11 176°, 0.016
3: C2-C3-C4-O5 -178°; C3-C4-O5-H19 -81°; C3-C4-C8-O9 65°; C4-C8-O9-C10 179°; C8-O9-C10-C11 -179°, 0.033

C#CC[C@@](O)(C#N)C[N+](=O)[O-]

1: C2-C3-C4-O5 -179°; C3-C4-O5-H15 -174°; C3-C4-C8-N9 -177°; C4-C8-N9-O10 151°; hydrogen bond O5-H···O11 2.00 Å, 0.000
2: C2-C3-C4-O5 -179°; C3-C4-O5-H15 -75°; C3-C4-C8-N9 56°; C4-C8-N9-O10 -142°; hydrogen bond O5-H···O11 1.98 Å, 0.046
3: C2-C3-C4-O5 -62°; C3-C4-O5-H15 -175°; C3-C4-C8-N9 -176°; C4-C8-N9-O10 153°; hydrogen bond O5-H···O11 2.01 Å, 0.100
4: C2-C3-C4-O5 -54°; C3-C4-O5-H15 51°; C3-C4-C8-N9 -58°; C4-C8-N9-O10 -93°, 0.111
5: C2-C3-C4-O5 62°; C3-C4-O5-H15 -86°; C3-C4-C8-N9 67°; C4-C8-N9-O10 54°; hydrogen bond O5-H···O10 1.96 Å, 0.123

C#CC[C@@](O)(C#N)N(C)C

1: C2-C3-C4-O5 65°; C3-C4-O5-H14 -65°; C3-C4-N8-C9 -49°, 0.000
2: C2-C3-C4-O5 -50°; C3-C4-O5-H14 50°; C3-C4-N8-C9 -59°, 0.039
3: C2-C3-C4-O5 -177°; C3-C4-O5-H14 -170°; C3-C4-N8-C9 48°, 0.088
4: C2-C3-C4-O5 176°; C3-C4-O5-H14 168°; C3-C4-N8-C9 179°, 0.089
5: C2-C3-C4-O5 -51°; C3-C4-O5-H14 -69°; C3-C4-N8-C9 -52°, 0.105

C#CC[C@@](O)(C#N)P(C)C

1: C2-C3-C4-O5 -54°; C3-C4-O5-H14 51°; C3-C4-P8-C9 -73°, 0.000
2: C2-C3-C4-O5 58°; C3-C4-O5-H14 -57°; C3-C4-P8-C9 -66°, 0.040
3: C2-C3-C4-O5 -176°; C3-C4-O5-H14 63°; C3-C4-P8-C9 176°, 0.115
4: C2-C3-C4-O5 -56°; C3-C4-O5-H14 -65°; C3-C4-P8-C9 -68°, 0.124
5: C2-C3-C4-O5 52°; C3-C4-O5-H14 -46°; C3-C4-P8-C9 -175°, 0.124

C#CC[C@@](O)(C#N)S(C)(=O)=O

1: C2-C3-C4-O5 -175°; C3-C4-O5-H15 -161°; C3-C4-S8-C9 -88°; hydrogen bond O5-H···O11 2.12 Å, 0.000
2: C2-C3-C4-O5 -60°; C3-C4-O5-H15 -65°; C3-C4-S8-C9 -171°, 0.029
3: C2-C3-C4-O5 45°; C3-C4-O5-H15 -54°; C3-C4-S8-C9 -168°, 0.031
4: C2-C3-C4-O5 -54°; C3-C4-O5-H15 43°; C3-C4-S8-C9 176°, 0.039
5: C2-C3-C4-O5 -66°; C3-C4-O5-H15 -164°; C3-C4-S8-C9 -84°; hydrogen bond O5-H···O11 2.20 Å, 0.089

C#CC[C@@](O)(C#N)c1ccc(C)cc1

1: C2-C3-C4-O5 -55°; C3-C4-O5-H18 51°; C3-C4-C8-C9 95°, 0.000
2: C2-C3-C4-O5 -178°; C3-C4-O5-H18 -174°; C3-C4-C8-C9 -103°, 0.028
3: C2-C3-C4-O5 64°; C3-C4-O5-H18 -176°; C3-C4-C8-C9 90°, 0.062
4: C2-C3-C4-O5 -62°; C3-C4-O5-H18 -179°; C3-C4-C8-C9 81°, 0.074
5: C2-C3-C4-O5 -179°; C3-C4-O5-H18 64°; C3-C4-C8-C9 83°, 0.097